# Bonds broken and formed, calculated (gas phase, 298.15 K, bond dissociation enthalpies in kJ/mol, machine-learned potential, ±2 kJ/mol)

C#CC1CCN(SC)C(=O)C1 + ClCl → C#CCl + CSN1CCC(Cl)CC1=O
Broken: C-C in C#CC1CCN(SC)C(=O)C1 518.1, Cl-Cl in ClCl 242.0
Formed: C-Cl in C#CCl 458.6, C-Cl in CSN1CCC(Cl)CC1=O 355.7
ΔH = 760.1 - 814.3 = -54.2 kJ/mol